Relaxed molecules: calculated positions (Å); atoms in no particular order

atom x y z
C1 2.018 1.967 1.623
H2 0.495 -0.260 -2.902
C3 0.708 1.619 0.979
O4 -0.653 0.613 -1.404
O5 -0.271 2.314 0.978
H6 -2.898 -0.822 -1.133
H7 1.145 -1.941 0.945
O8 -3.092 -2.102 0.404
C9 0.427 -2.346 0.235
H10 -0.011 1.434 -3.120
C11 0.353 0.699 -2.411
C12 -0.338 -0.155 -0.317
C13 -1.579 -0.257 0.558
H14 2.201 1.285 2.453
H15 0.871 -3.184 -0.292
O16 0.107 -1.387 -0.768
H17 1.981 2.987 1.987
H18 -1.974 0.749 0.684
H19 -0.468 -2.686 0.756
H20 -1.334 -0.674 1.532
H21 2.829 1.843 0.911
C22 -2.605 -1.127 -0.117
O23 0.790 0.392 0.407
H24 1.298 1.035 -1.986

SMILES: COC(CC=O)(OC)OC(C)=O


atom x y z
C1 -0.382 -2.753 3.036
H2 1.562 -1.055 -3.137
H3 -0.905 1.768 1.577
C4 -0.096 0.034 0.609
H5 0.302 0.135 -3.405
H6 -0.195 -3.806 3.181
H7 2.013 0.633 -3.533
C8 -0.084 -2.144 1.880
H9 -0.730 -0.218 2.574
O10 0.279 -1.708 -0.983
O11 -1.657 3.231 -0.299
H12 -2.104 3.490 -1.115
H13 0.572 2.076 0.679
O14 1.976 1.215 -1.056
C15 -0.361 1.513 0.669
C16 1.302 0.340 -1.555
O17 -1.275 1.422 -1.559
C18 -0.332 -0.726 1.700
C19 0.434 -0.549 -0.654
C20 1.307 -0.004 -3.010
C21 -1.139 2.012 -0.516
H22 -0.826 -2.205 3.858
H23 0.341 -2.703 1.060

SMILES: C=C/C=C(/CC(=O)O)C(=O)C(C)=O


atom x y z
H1 2.714 1.201 0.732
H2 -0.506 2.403 1.630
C3 0.493 -2.297 0.839
H4 -1.415 -0.575 -2.096
C5 -1.601 -1.857 -0.464
H6 1.048 -0.526 -1.864
H7 -2.619 -2.128 -0.709
Si8 0.466 1.263 -0.323
H9 -0.277 3.375 -1.370
C10 -0.495 1.375 1.266
C11 0.467 -0.546 -0.935
H12 1.031 -2.896 1.561
H13 -1.530 1.057 1.132
C14 -1.000 -2.505 0.759
N15 -2.166 -1.606 2.940
H16 2.830 1.654 -0.971
H17 -1.366 2.060 -1.797
C18 1.140 -1.429 0.061
H19 0.199 2.210 -2.602
H20 2.214 -1.338 0.163
C21 -1.655 -2.005 1.981
C22 -0.926 -0.994 -1.225
C23 2.241 1.782 -0.061
C24 -0.318 2.320 -1.648
H25 2.296 2.833 0.224
H26 -1.209 -3.578 0.733
H27 -0.058 0.749 2.044

SMILES: C[Si](C)(C)[C@@H]1C=C[C@H](C#N)C=C1


atom x y z
H1 -0.574 0.870 -1.102
F2 -0.763 -3.673 0.238
O3 0.254 2.284 0.154
H4 2.167 0.866 -0.083
C5 0.189 -2.738 0.490
H6 -0.578 -1.352 -0.911
H7 -1.543 3.013 -0.576
N8 1.514 -0.996 -0.511
H9 -1.527 2.619 1.157
C10 -0.934 3.023 0.332
H11 -0.647 4.044 0.561
C12 1.302 0.230 -0.259
H13 1.102 -3.241 0.801
H14 0.584 -2.516 -1.568
C15 -0.021 0.941 -0.156
H16 -0.638 0.478 0.623
F17 -0.256 -1.990 1.536
C18 0.370 -1.862 -0.724

SMILES: COC/C=N\CC(F)F